Enthalpies of isomers of C5H11O4P (calculated, isolated molecules, 298.15 K, machine-learned potential, ±1.9 kJ/mol)

| isomer | enthalpy above the lowest of these (kJ/mol) |
| --- | --- |
| COP(OC)OCC(C)=O | 261.2 |
| O=P(O)(O)OCCC1CC1 | 54.1 |
| CC(=O)C[C@@H](C)P(=O)(O)O | 0.0 |